Computed acidities (gas phase, 298.15 K, machine-learned potential, ±0.6 kcal/mol)

CSCOB(O)O

ion formed    atom  deprotonation enthalpy (kcal/mol)
CSCOB([O-])O  O     351.6

CSC(CC=O)Cc1ccc(Cl)cc1

ion formed                  atom  deprotonation enthalpy (kcal/mol)
CSC([CH-]C=O)Cc1ccc(Cl)cc1  C     347.5

CC(=O)Oc1cccc(NC(=O)CC(N)=O)c1

ion formed                           atom  deprotonation enthalpy (kcal/mol)
CC(=O)Oc1cccc([N-]C(=O)CC(N)=O)c1    N     334.0
CC(=O)Oc1cccc(NC(=O)[CH-]C(N)=O)c1   C     338.0
CC(=O)Oc1cccc(NC(=O)CC([NH-])=O)c1   N     340.3
[CH2-]C(=O)Oc1cccc(NC(=O)CC(N)=O)c1  C     357.6